Isomers, calculated (gas phase, 298.15 K):

**C14H18N6OS (±0.3 kcal/mol)**

isomer: relative enthalpy (kcal/mol)
Oc1ccc(NCc2nn[nH]n2)c(/N=C/C2CCSCC2)c1: 0.0
Oc1ccc(NCc2nn[nH]n2)c(/N=C\C2CCSCC2)c1: 2.4

**C10H16O2 (±0.5 kcal/mol)**

CC(C)[C@@H]1C[C@@H](C=O)CCC1=O: 0.0
C=C[C@@H]1CCCC[C@H]1C(=O)OC: 1.7
CC(=O)[C@@H]1CCC[C@@H](C=O)CC1: 5.4
C=C[C@@H](C)C[C@H](C=C)C(=O)OC: 21.8
CC#C[C@@H](CC(C)C)OC(C)=O: 25.9
CO[C@@H]1C[C@@H](C2CC2)CCC1=O: 28.2
COC[C@H]1C=C[C@@H](CCO)C=C1: 34.1
COC/C=C/[C@@H](C=O)C1CCC1: 52.5

**C9H15O2P (±0.2 kcal/mol)**

C=CCC(=O)/C=C\[C@@H](O)P(C)C: 0.0
C=CCC(=O)/C=C/[C@@H](O)P(C)C: 0.6

**C9H16N2O2 (±0.2 kcal/mol)**

CC(=O)C/C=C/N(C)CNC(C)=O: 0.0
CC(=O)C/C=C\N(C)CNC(C)=O: 1.8